Bond dissociation enthalpies of CC(N)C[N+](=O)[O-], calculated (isolated molecules, 298.15 K, ±0.019 eV)

bond: radicals formed, bond dissociation enthalpy (eV)
C-H: [CH2]C(N)C[N+](=O)[O-] + hydrogen atom ([H]), 4.451
N-H: CC([NH])C[N+](=O)[O-] + hydrogen atom ([H]), 4.372
C-H: CC(N)[CH][N+](=O)[O-] + hydrogen atom ([H]), 4.223
C-H: C[C](N)C[N+](=O)[O-] + hydrogen atom ([H]), 3.847
C-N: C[CH]C[N+](=O)[O-] + amino radical ([NH2]), 3.715
C-C: C[CH]N + [CH2][N+](=O)[O-], 3.630
C-C: methyl radical ([CH3]) + N[CH]C[N+](=O)[O-], 3.474
C-N: [CH2]C(C)N + O=[N+][O-], 2.702